Geometry (calculated, gas phase, Å, at the energy minimum)

**C[C@]12CSCC[C@@H]1NC[C@H]2C(F)(F)F, C9H14F3NS**

28
C[C@]12CSCC[C@@H]1NC[C@H]2C(F)(F)F C9H14F3NS
H 1.746 -1.580 -1.976
H 1.186 2.096 -0.055
C 1.143 1.358 0.747
F -2.632 0.333 1.887
H 2.735 -2.719 0.038
S 1.605 -1.615 1.770
C 0.032 -0.724 1.609
C -1.225 1.066 0.135
N 0.018 0.524 -1.914
H -0.762 -1.453 1.451
H -1.228 2.032 0.639
H 2.477 -0.417 -0.872
H 2.130 0.924 0.876
C -1.168 1.236 -1.418
C -2.522 0.424 0.555
F -2.690 -0.813 0.062
F -3.567 1.151 0.131
H -1.135 2.283 -1.705
H 0.890 1.889 1.665
C 1.764 -2.227 0.074
H -0.452 -1.223 -0.935
C 0.079 0.293 0.469
H -0.135 -0.249 2.575
H 0.792 1.173 -1.987
C 1.660 -1.132 -0.984
C 0.318 -0.445 -0.868
H -2.058 0.800 -1.868
H 0.999 -2.985 -0.101

Rotational constants (GHz): 1.010, 0.482, 0.408

**C[C@]12CSCC[C@@H]1NC[C@@H]2C(F)(F)F, C9H14F3NS**

28
C[C@]12CSCC[C@@H]1NC[C@@H]2C(F)(F)F C9H14F3NS
H -0.458 -0.525 -3.099
F 1.633 -1.234 3.259
C -0.026 0.320 0.272
H 1.562 -2.550 0.482
C -0.187 1.532 -2.537
H -2.104 0.870 0.019
H 1.573 1.724 -0.099
C 0.506 1.744 0.138
H 1.895 -0.313 0.986
H 0.375 2.316 1.055
C 0.853 -0.596 1.147
C 0.182 -0.426 -1.065
H -0.786 1.964 -3.337
N 0.010 -1.843 -0.765
C -0.629 0.105 -2.224
H 1.242 -0.291 -1.327
H 0.855 1.533 -2.864
H -0.038 -2.609 1.211
F 0.749 0.727 3.097
H -1.696 0.078 -1.999
H -1.880 -0.695 0.816
S -0.370 2.679 -1.146
C -1.486 0.317 0.721
C 0.671 -0.532 2.639
H -1.585 0.797 1.694
H -0.981 -2.043 -0.710
C 0.615 -2.021 0.569
F -0.496 -1.030 3.066

Rotational constants (GHz): 1.121, 0.440, 0.366